Bonds broken and formed, computed (gas phase, 298.15 K, bond dissociation enthalpies in kcal/mol, machine-learned potential, ±0.5 kcal/mol)

CS(=O)C=CCBr + hydrogen chloride, Cl → CS(=O)C=CCCl + hydrogen bromide, Br; broken C-Br in CS(=O)C=CCBr 55.2, Cl-H in hydrogen chloride, Cl 103.0; formed C-Cl in CS(=O)C=CCCl 69.1, Br-H in hydrogen bromide, Br 87.2; ΔH 158.2 - 156.3 = 1.9 kcal/mol

OC(CF)C(O)CCl + ammonia, N → hydroxylamine, NO + OC(CF)CCCl; broken O-C in OC(CF)C(O)CCl 96.6, N-H in ammonia, N 107.2; formed O-N in hydroxylamine, NO 63.6, C-H in OC(CF)CCCl 100.1; ΔH 203.8 - 163.7 = 40.1 kcal/mol